Computed positions (Å), relaxed molecules. Atoms in no particular order

{"atoms": ["H", "C", "C", "H", "F", "N", "F", "H", "C", "C", "H", "F", "C", "H", "C", "H", "H", "C", "N", "C", "H", "C", "C", "H", "H", "H", "H", "H", "C"],
 "positions": [[2.969, -2.125, -2.599], [0.015, 0.993, 0.156], [-0.843, 0.014, 2.192], [2.958, -2.434, -0.866], [-3.94, -0.599, 2.606], [1.452, -1.144, -1.495], [-3.997, 1.51, 3.025], [-0.448, -0.375, -1.952], [-2.053, 0.668, 1.998], [2.038, -0.011, -0.99], [-0.702, -0.617, 3.058], [-2.743, 0.208, 4.199], [1.145, 1.201, -0.827], [0.546, -0.751, -3.375], [-3.183, 0.451, 2.96], [-0.172, -2.044, -2.408], [3.527, 0.842, -0.206], [0.185, 0.177, 1.274], [3.271, -0.044, -0.627], [-2.239, 1.482, 0.887], [1.775, 2.022, -0.482], [-1.205, 1.64, -0.027], [2.321, -2.28, -1.73], [-1.349, 2.275, -0.892], [1.702, -3.159, -1.897], [0.735, 1.508, -1.79], [1.126, -0.337, 1.422], [-3.181, 1.99, 0.739], [0.29, -1.062, -2.356]]}

Bonds of each atom but hydrogen, with their lengths:
C2: C13 1.512, C18 1.395, C22 1.393
C3: C9 1.389, H11 1.081, C18 1.388
F5: C15 1.342
N6: C10 1.372, C23 1.449, C29 1.449
F7: C15 1.337
C9: C3 1.389, C15 1.500, C20 1.390
C10: N6 1.372, C13 1.514, N19 1.286
F12: C15 1.337
C13: C2 1.512, C10 1.514, H21 1.091, H26 1.091
C15: F5 1.342, F7 1.337, C9 1.500, F12 1.337
C18: C2 1.395, C3 1.388, H27 1.082
N19: C10 1.286, H17 1.014
C20: C9 1.390, C22 1.389, H28 1.080
C22: C2 1.393, C20 1.389, H24 1.083
C23: H1 1.095, H4 1.084, N6 1.449, H25 1.088
C29: N6 1.449, H8 1.086, H14 1.096, H16 1.086

Double bond: C10=N19
Aromatic bonds: C2:C18, C2:C22, C3:C9, C3:C18, C9:C20, C20:C22

SMILES: CN(C)C(=N)Cc1ccc(C(F)(F)F)cc1

Atoms in the order of the SMILES: C23, N6, C29, C10, N19, C13, C2, C22, C20, C9, C15, F7, F5, F12, C3, C18

---

{"atoms": ["H", "H", "O", "H", "H", "C", "H", "C", "H", "H", "C", "H", "C", "H", "C", "H", "O", "H", "C", "C", "H", "H", "H", "P", "H", "H", "O", "C", "H"],
 "positions": [[-2.119, -0.627, 2.428], [0.741, 1.777, 1.822], [2.472, 1.163, -2.151], [0.405, 0.948, 3.339], [-1.227, -2.068, 1.933], [-0.708, 0.044, 0.179], [-0.301, -1.991, -0.415], [-1.058, -1.231, -0.606], [0.789, -0.709, 1.513], [-0.921, 1.655, 2.418], [-0.589, 0.637, -2.131], [0.229, 1.906, -0.543], [-1.127, -1.081, 2.381], [-0.771, -1.209, 3.403], [0.169, 0.849, -0.808], [-0.337, -1.459, -2.64], [2.559, 0.881, 0.32], [-1.626, 0.637, 0.284], [-1.042, -0.833, -2.097], [0.031, 1.127, 2.33], [3.41, 0.465, 0.49], [-2.017, -0.952, -2.566], [2.744, 0.596, -2.879], [1.861, 0.272, -0.972], [-0.001, 0.886, -3.012], [-2.021, -1.632, -0.295], [2.079, -1.16, -1.189], [-0.172, -0.191, 1.59], [-1.455, 1.3, -2.124]]}

Bonds of each atom but hydrogen, with their lengths:
O3: H23 0.962, P24 1.599
C6: C8 1.538, C15 1.546, H18 1.098, C28 1.528
C8: C6 1.538, H7 1.090, C19 1.543, H26 1.089
C11: C15 1.539, C19 1.539, H25 1.088, H29 1.091
C13: H1 1.092, H5 1.089, H14 1.090, C28 1.526
C15: C6 1.546, C11 1.539, H12 1.091, P24 1.795
O17: H21 0.962, P24 1.590
C19: C8 1.543, C11 1.539, H16 1.088, H22 1.088
C20: H2 1.088, H4 1.091, H10 1.092, C28 1.525
P24: O3 1.599, C15 1.795, O17 1.590, O27 1.465
O27: P24 1.465
C28: C6 1.528, H9 1.094, C13 1.526, C20 1.525

Double bond: P24=O27

SMILES: CC(C)[C@@H]1CCC[C@@H]1P(=O)(O)O

Atoms in the order of the SMILES: C13, C28, C20, C6, C8, C19, C11, C15, P24, O27, O17, O3

---

{"atoms": ["H", "C", "O", "H", "C", "Br", "H", "H", "C", "H", "H", "C", "O", "C", "N", "C", "C", "C", "C", "H", "C", "H", "H", "H"],
 "positions": [[2.411, 0.137, 3.372], [2.001, 0.625, -0.544], [-4.316, -1.811, -1.011], [-3.293, 0.855, -1.106], [1.812, 0.718, 0.836], [-1.004, -3.061, -0.705], [3.742, 1.314, 3.369], [-1.272, 0.096, -2.757], [-1.459, -0.295, -1.755], [0.375, 0.576, 2.439], [2.062, 1.88, 3.25], [-3.268, -1.303, -1.288], [2.917, 1.021, 1.564], [-0.34, 0.093, -0.839], [-2.813, -0.012, -1.278], [-0.516, 0.191, 0.534], [2.759, 1.09, 2.969], [0.933, 0.32, -1.367], [0.547, 0.506, 1.377], [-1.951, -2.212, -2.819], [-1.909, -1.796, -1.818], [1.089, 0.254, -2.437], [2.989, 0.799, -0.945], [-1.494, 0.016, 0.962]]}

Bonds of each atom but hydrogen, with their lengths:
C2: C5 1.396, C18 1.382, H23 1.080
O3: C12 1.197
C5: C2 1.396, O13 1.358, C19 1.392
Br6: C21 1.913
C9: H8 1.092, C14 1.497, N15 1.463, C21 1.568
C12: O3 1.197, N15 1.369, C21 1.540
O13: C5 1.358, C17 1.416
C14: C9 1.497, C16 1.388, C18 1.397
N15: H4 1.006, C9 1.463, C12 1.369
C16: C14 1.388, C19 1.393, H24 1.082
C17: H1 1.092, H7 1.085, H11 1.090, O13 1.416
C18: C2 1.382, C14 1.397, H22 1.083
C19: C5 1.392, H10 1.078, C16 1.393
C21: Br6 1.913, C9 1.568, C12 1.540, H20 1.085

Double bond: O3=C12
Aromatic bonds: C2:C5, C2:C18, C5:C19, C14:C16, C14:C18, C16:C19

SMILES: COc1ccc([C@@H]2NC(=O)[C@@H]2Br)cc1

Atoms in the order of the SMILES: C17, O13, C5, C2, C18, C14, C9, N15, C12, O3, C21, Br6, C16, C19

---

{"atoms": ["S", "H", "C", "N", "H", "H", "C", "H", "H", "C", "H", "C", "C", "H", "C", "H", "C", "H", "H", "H", "H", "H", "C", "H", "O", "H"],
 "positions": [[-0.906, -0.367, 3.669], [1.656, -0.579, -4.343], [0.014, 0.333, -0.271], [0.66, -0.337, -2.53], [-0.925, 0.766, -0.594], [1.688, -1.394, 1.253], [-0.519, 0.293, -3.077], [0.251, 1.31, 1.676], [-2.288, 1.117, 2.436], [-0.274, -0.767, 2.048], [-0.788, -1.59, 1.568], [-2.483, 0.28, 3.104], [1.844, -0.171, -3.352], [-3.032, 0.612, 3.981], [1.206, -0.634, 1.848], [-0.495, 1.386, -2.97], [0.867, -0.187, -1.168], [-3.031, -0.51, 2.594], [1.821, -0.577, -0.832], [1.771, -0.254, 2.687], [-1.407, -0.081, -2.571], [2.673, -0.717, -2.906], [0.275, 0.342, 1.187], [2.136, 0.88, -3.456], [-0.121, 0.799, 4.149], [-0.594, 0.046, -4.133]]}

Bonds of each atom but hydrogen, with their lengths:
S1: C10 1.785, C12 1.796, O25 1.485
C3: H5 1.083, C17 1.343, C23 1.481
N4: C7 1.444, C13 1.451, C17 1.386
C7: N4 1.444, H16 1.098, H21 1.088, H26 1.087
C10: S1 1.785, H11 1.083, C15 1.499, C23 1.508
C12: S1 1.796, H9 1.088, H14 1.087, H18 1.088
C13: H2 1.088, N4 1.451, H22 1.088, H24 1.096
C15: H6 1.079, C10 1.499, H20 1.081, C23 1.502
C17: C3 1.343, N4 1.386, H19 1.084
C23: C3 1.481, H8 1.085, C10 1.508, C15 1.502
O25: S1 1.485

Double bonds: S1=O25, C3=C17

C17=C3 E: N4 and C23 on opposite sides

SMILES: CN(C)/C=C/[C@@H]1C[C@H]1[S@](C)=O

Atoms in the order of the SMILES: C13, N4, C7, C17, C3, C23, C15, C10, S1, C12, O25

---

{"atoms": ["C", "N", "O", "H", "H", "N", "H", "H", "C", "N", "H", "C", "C", "O"],
 "positions": [[-0.386, 0.518, -1.293], [-0.937, 1.854, -3.004], [1.521, -1.341, 2.528], [0.545, 0.321, -1.814], [1.648, -1.03, 3.433], [-0.72, 2.344, -4.003], [-0.164, -1.976, 0.631], [-1.604, 0.213, 0.374], [-0.67, -0.029, -0.114], [-1.305, 1.389, -1.921], [1.203, -1.072, 0.032], [0.567, -0.555, 1.988], [0.262, -0.971, 0.571], [0.038, 0.337, 2.592]]}

Bonds of each atom but hydrogen, with their lengths:
C1: H4 1.085, C9 1.330, N10 1.413
N2: N6 1.134, N10 1.235
O3: H5 0.965, C12 1.349
N6: N2 1.134
C9: C1 1.330, H8 1.081, C13 1.492
N10: C1 1.413, N2 1.235
C12: O3 1.349, C13 1.508, O14 1.200
C13: H7 1.093, C9 1.492, H11 1.089, C12 1.508
O14: C12 1.200

Double bonds: C1=C9, N2=N6, N2=N10, C12=O14

C1=C9 E: N10 and C13 on opposite sides

SMILES: [N-]=[N+]=N/C=C/CC(=O)O

Atoms in the order of the SMILES: N6, N2, N10, C1, C9, C13, C12, O14, O3

---

{"atoms": ["C", "C", "C", "H", "H", "H", "C", "H", "C", "H", "C", "H", "C", "H", "N", "N", "H", "O", "H", "H", "H", "H"],
 "positions": [[-0.792, -0.923, 0.178], [2.384, 1.016, 2.209], [0.265, -0.033, -0.48], [-0.492, -2.607, -1.112], [0.292, 2.831, 0.461], [3.115, 0.637, 2.9], [0.921, 2.084, 0.911], [-0.878, 0.331, -2.109], [-1.33, -2.031, -0.717], [2.072, 3.135, 2.545], [0.977, 0.778, 0.549], [-1.927, -2.714, -0.103], [1.844, 2.237, 1.999], [-1.608, -0.284, 0.523], [-2.076, -1.494, -1.858], [-0.359, 0.879, -1.433], [0.353, 1.404, -1.926], [1.869, 0.108, 1.333], [-0.345, -1.388, 1.058], [-2.389, -2.246, -2.457], [1.01, -0.698, -0.941], [-2.91, -1.021, -1.531]]}

Bonds of each atom but hydrogen, with their lengths:
C1: C3 1.530, C9 1.523, H14 1.092, H19 1.091
C2: H6 1.075, C13 1.351, O18 1.363
C3: C1 1.530, C11 1.491, N16 1.459, H21 1.100
C7: H5 1.075, C11 1.356, C13 1.435
C9: C1 1.523, H4 1.091, H12 1.095, N15 1.465
C11: C3 1.491, C7 1.356, O18 1.364
C13: C2 1.351, C7 1.435, H10 1.075
N15: C9 1.465, H20 1.011, H22 1.013
N16: C3 1.459, H8 1.013, H17 1.013
O18: C2 1.363, C11 1.364

Aromatic bonds: C2:C13, C2:O18, C7:C11, C7:C13, C11:O18

C3 [C@@H]: H21, N16, C11 clockwise seen from C1

SMILES: NCC[C@@H](N)c1ccco1

Atoms in the order of the SMILES: N15, C9, C1, C3, N16, C11, C7, C13, C2, O18